**Computed bond lengths and angles (isolated molecules, atoms numbered as in the SMILES, hydrogens last)**

**CSc1nnc(N)n1C(C)=O**

bond: length (Å)
C1-S2: 1.799
S2-C3: 1.747
C3:N4: 1.294
N4:N5: 1.398
N5:C6: 1.297
C6-N7: 1.361
C6:N8: 1.398
N8-C9: 1.407
C9-C10: 1.497
C9=O11: 1.210
N8:C3: 1.404
C1-H12: 1.085
C1-H13: 1.087
C1-H14: 1.085
N7-H15: 1.006
N7-H16: 1.005
C10-H17: 1.084
C10-H18: 1.089
C10-H19: 1.088

angle: value (degrees)
C1-S2-C3: 97.5
S2-C3-N4: 123.8
S2-C3-N8: 125.6
N4-C3-N8: 110.5
C3-N4-N5: 108.3
N4-N5-C6: 107.2
N5-C6-N7: 125.5
N5-C6-N8: 111.3
N7-C6-N8: 123.1
C6-N8-C9: 125.1
C6-N8-C3: 102.7
C9-N8-C3: 132.1
N8-C9-C10: 117.7
N8-C9-O11: 119.7

**CCOCOc1nnn(P(C)C)c1CS**

bond: length (Å)
C1-C2: 1.508
C2-O3: 1.427
O3-C4: 1.389
C4-O5: 1.422
O5-C6: 1.355
C6:N7: 1.354
N7:N8: 1.302
N8:N9: 1.357
N9-P10: 1.756
P10-C11: 1.824
P10-C12: 1.825
N9:C13: 1.362
C13-C14: 1.478
C14-S15: 1.827
C13:C6: 1.371
C1-H16: 1.088
C1-H17: 1.089
C1-H18: 1.088
C2-H19: 1.094
C2-H20: 1.092
C4-H21: 1.087
C4-H22: 1.090
C11-H23: 1.088
C11-H24: 1.090
C11-H25: 1.088
C12-H26: 1.090
C12-H27: 1.088
C12-H28: 1.089
C14-H29: 1.088
C14-H30: 1.087
S15-H31: 1.341

angle: value (degrees)
C1-C2-O3: 108.3
C2-O3-C4: 113.3
O3-C4-O5: 112.6
C4-O5-C6: 113.4
O5-C6-N7: 122.5
O5-C6-C13: 127.7
N7-C6-C13: 109.8
C6-N7-N8: 108.3
N7-N8-N9: 108.1
N8-N9-P10: 123.1
N8-N9-C13: 110.1
P10-N9-C13: 126.7
N9-P10-C11: 98.6
N9-P10-C12: 98.7

**O=S(=O)(Nc1ccccc1)[C@]12CCCCC[C@@H]1NCS2**

bond: length (Å)
O1=S2: 1.428
S2=O3: 1.431
S2-N4: 1.644
N4-C5: 1.423
C5:C6: 1.393
C6:C7: 1.390
C7:C8: 1.390
C8:C9: 1.391
C9:C10: 1.390
S2-C11: 1.824
C11-C12: 1.537
C12-C13: 1.527
C13-C14: 1.529
C14-C15: 1.528
C15-C16: 1.538
C16-C17: 1.525
C17-N18: 1.452
N18-C19: 1.430
C19-S20: 1.863
C10:C5: 1.393
C17-C11: 1.565
S20-C11: 1.822
N4-H21: 1.012
C6-H22: 1.083
C7-H23: 1.081
C8-H24: 1.080
C9-H25: 1.081
C10-H26: 1.079
C12-H27: 1.091
C12-H28: 1.093
C13-H29: 1.092
C13-H30: 1.089
C14-H31: 1.095
C14-H32: 1.091
C15-H33: 1.089
C15-H34: 1.091
C16-H35: 1.092
C16-H36: 1.090
C17-H37: 1.095
N18-H38: 1.014
C19-H39: 1.087
C19-H40: 1.085

angle: value (degrees)
O1-S2-O3: 120.2
O1-S2-N4: 107.5
O1-S2-C11: 109.1
O3-S2-N4: 104.9
O3-S2-C11: 107.2
N4-S2-C11: 107.2
S2-N4-C5: 122.5
N4-C5-C6: 119.0
N4-C5-C10: 120.7
C6-C5-C10: 120.3
C5-C6-C7: 119.9
C6-C7-C8: 120.2
C7-C8-C9: 119.6
C8-C9-C10: 120.8

**CS(=O)(=O)/C=C\OCCl**

bond: length (Å)
C1-S2: 1.764
S2=O3: 1.433
S2=O4: 1.431
S2-C5: 1.756
C5=C6: 1.333
C6-O7: 1.354
O7-C8: 1.392
C8-Cl9: 1.786
C1-H10: 1.088
C1-H11: 1.086
C1-H12: 1.086
C5-H13: 1.078
C6-H14: 1.084
C8-H15: 1.087
C8-H16: 1.081

angle: value (degrees)
C1-S2-O3: 108.3
C1-S2-O4: 107.8
C1-S2-C5: 104.0
O3-S2-O4: 120.4
O3-S2-C5: 106.0
O4-S2-C5: 109.3
S2-C5-C6: 124.2
C5-C6-O7: 122.1
C6-O7-C8: 115.3
O7-C8-Cl9: 111.8